Calculated positions (Å), relaxed molecules. Atoms in no particular order

30
C13H13NO2S
C 1.028 -1.774 -1.594
C -0.234 -0.986 -1.394
C 2.152 0.580 2.959
H 2.490 1.754 -0.196
C 1.439 -0.589 2.685
H -2.968 2.162 -0.875
C -2.865 1.255 -0.286
C 1.481 -0.067 0.321
S -3.353 -0.132 -1.267
H 1.224 -2.577 -0.898
H -1.840 1.110 0.047
H -3.543 1.273 0.564
O -3.121 -1.311 -0.482
C -0.952 -0.470 -2.563
H 1.147 -1.239 3.495
C 2.492 0.914 4.312
H 1.348 -1.957 -2.609
C 1.130 -0.370 -1.085
C -2.233 -0.087 -2.623
H -0.836 -1.244 -0.536
H 0.553 -1.812 1.183
H 1.475 0.366 -1.799
H 3.085 2.327 2.132
C 1.110 -0.905 1.376
H -0.366 -0.370 -3.471
O -4.655 0.133 -1.800
C 2.532 1.424 1.916
C 2.195 1.098 0.612
N 2.765 1.186 5.404
H -2.676 0.303 -3.528

Bonds of each atom but hydrogen, with their lengths:
C1: C2 1.501, H10 1.081, H17 1.080, C18 1.497
C2: C1 1.501, C14 1.466, C18 1.528, H20 1.079
C3: C5 1.396, C16 1.434, C27 1.394
C5: C3 1.396, H15 1.079, C24 1.386
C7: H6 1.086, S9 1.768, H11 1.087, H12 1.087
C8: C18 1.480, C24 1.397, C28 1.397
S9: C7 1.768, O13 1.435, C19 1.759, O26 1.432
O13: S9 1.435
C14: C2 1.466, C19 1.338, H25 1.085
C16: C3 1.434, N29 1.158
C18: C1 1.497, C2 1.528, C8 1.480, H22 1.082
C19: S9 1.759, C14 1.338, H30 1.080
C24: C5 1.386, C8 1.397, H21 1.082
O26: S9 1.432
C27: C3 1.394, H23 1.081, C28 1.386
C28: H4 1.082, C8 1.397, C27 1.386
N29: C16 1.158

Double bonds: S9=O13, S9=O26, C14=C19
Triple bond: C16#N29
Aromatic bonds: C3:C5, C3:C27, C5:C24, C8:C24, C8:C28, C27:C28

C19=C14 Z: S9 and C2 on the same side

SMILES: CS(=O)(=O)/C=C\[C@H]1C[C@@H]1c1ccc(C#N)cc1

Atoms in the order of the SMILES: C7, S9, O13, O26, C19, C14, C2, C1, C18, C8, C24, C5, C3, C16, N29, C27, C28

16
C4H8N2O2
H 0.703 0.644 -1.228
O -0.340 2.432 -0.089
H 1.351 1.343 1.676
O -0.407 -1.584 -2.003
H 2.226 -0.123 2.100
C 1.751 0.411 1.280
H 1.087 -1.375 0.260
H -2.601 0.004 -0.380
C -0.909 -0.766 -1.259
H -2.840 -1.359 -1.444
H -0.091 -0.722 1.389
H 2.518 0.661 0.547
N -2.232 -0.701 -0.991
N -0.849 1.343 0.023
C -0.031 0.242 -0.530
C 0.666 -0.449 0.650

Bonds of each atom but hydrogen, with their lengths:
O2: N14 1.207
O4: C9 1.214
C6: H3 1.089, H5 1.088, H12 1.090, C16 1.521
C9: O4 1.214, N13 1.351, C15 1.523
N13: H8 1.003, C9 1.351, H10 1.004
N14: O2 1.207, C15 1.479
C15: H1 1.090, C9 1.523, N14 1.479, C16 1.535
C16: C6 1.521, H7 1.089, H11 1.093, C15 1.535

Double bonds: O2=N14, O4=C9

C15 [C@H]: H1, N14, C9 anticlockwise seen from C16

SMILES: CC[C@H](N=O)C(N)=O

Atoms in the order of the SMILES: C6, C16, C15, N14, O2, C9, N13, O4

30
C14H15N
C -2.685 -0.668 -1.068
H -0.575 -3.416 2.581
H 2.420 2.797 0.568
C 0.838 -2.071 1.781
H 0.899 -4.168 1.973
N -4.298 -0.199 -2.819
C -1.449 -0.460 -0.478
C 3.176 2.104 0.901
H 1.244 1.652 -0.877
C -0.551 0.487 -0.990
C 0.505 -3.299 2.495
C -2.196 1.011 -2.710
H -1.179 -1.036 0.394
H 3.641 -0.045 0.746
C 1.489 0.145 0.509
H 0.926 -3.287 3.499
C -0.964 1.218 -2.112
C -3.077 0.060 -2.193
H 3.796 1.230 2.859
H -0.298 1.965 -2.525
H 2.024 1.647 2.738
H 4.186 2.372 0.633
H -2.480 1.588 -3.581
C 0.767 0.783 -0.437
C 2.829 0.646 0.938
H -3.358 -1.407 -0.654
H -4.661 0.571 -3.354
C 2.947 1.422 2.223
C 1.083 -1.054 1.173
H -5.000 -0.587 -2.213

Bonds of each atom but hydrogen, with their lengths:
C1: C7 1.385, C18 1.396, H26 1.082
C4: C11 1.459, C29 1.210
N6: C18 1.396, H27 1.005, H30 1.005
C7: C1 1.385, C10 1.402, H13 1.079
C8: H3 1.078, H22 1.079, C25 1.499, C28 1.505
C10: C7 1.402, C17 1.401, C24 1.460
C11: H2 1.090, C4 1.459, H5 1.088, H16 1.089
C12: C17 1.385, C18 1.396, H23 1.083
C15: C24 1.350, C25 1.494, C29 1.429
C17: C10 1.401, C12 1.385, H20 1.083
C18: C1 1.396, N6 1.396, C12 1.396
C24: H9 1.085, C10 1.460, C15 1.350
C25: C8 1.499, H14 1.083, C15 1.494, C28 1.506
C28: C8 1.505, H19 1.078, H21 1.081, C25 1.506
C29: C4 1.210, C15 1.429

Double bond: C15=C24
Triple bond: C4#C29
Aromatic bonds: C1:C7, C1:C18, C7:C10, C10:C17, C12:C17, C12:C18

C15=C24 Z: C29 and C10 on the same side

SMILES: CC#C/C(=C\c1ccc(N)cc1)C1CC1

Atoms in the order of the SMILES: C11, C4, C29, C15, C24, C10, C17, C12, C18, N6, C1, C7, C25, C28, C8